**Conformers (computed, gas phase, atoms numbered as in the SMILES, hydrogens last, machine-learned potential, ±0.4 kJ/mol)**

C1CC[C@H]2COCC[C@@H]2C1:

conformer: shape | energy above the lowest (kJ/mol)
1: C5 on C4 equatorial; C8 on C9 equatorial; C3 on C4 equatorial; C10 on C9 equatorial | 0.0
2: differs in other angles | 24.3

CNN[C@H]1CSCO[C@H]1C(=O)C(C)=O:

1: C1-N2-N3-C4 -137°; N2-N3-C4-C5 -178°; O8-C9-C10-O11 -3°; C9-C10-C12-C13 -163°; N3 on C4 axial; C10 on C9 equatorial | 0.0
2: C1-N2-N3-C4 83°; N2-N3-C4-C5 64°; O8-C9-C10-O11 -8°; C9-C10-C12-C13 -157°; N3 on C4 axial; C10 on C9 equatorial | 11.7
3: C1-N2-N3-C4 160°; N2-N3-C4-C5 -163°; O8-C9-C10-O11 174°; C9-C10-C12-C13 132°; N3 on C4 axial; C10 on C9 equatorial | 13.7
4: C1-N2-N3-C4 -161°; N2-N3-C4-C5 64°; O8-C9-C10-O11 30°; C9-C10-C12-C13 -161°; N3 on C4 equatorial; C10 on C9 axial | 16.2
5: C1-N2-N3-C4 -114°; N2-N3-C4-C5 64°; O8-C9-C10-O11 175°; C9-C10-C12-C13 115°; N3 on C4 axial; C10 on C9 equatorial | 17.5

CNN[C@H]1CSCO[C@@H]1C(=O)C(C)=O:

1: C1-N2-N3-C4 173°; N2-N3-C4-C5 171°; O8-C9-C10-O11 -24°; C9-C10-C12-C13 173°; N3 on C4 equatorial; C10 on C9 equatorial | 0.0
2: C1-N2-N3-C4 90°; N2-N3-C4-C5 64°; O8-C9-C10-O11 -126°; C9-C10-C12-C13 -140°; N3 on C4 equatorial; C10 on C9 equatorial; hydrogen bond N3-H···O11 2.22 Å | 5.6
3: C1-N2-N3-C4 113°; N2-N3-C4-C5 -50°; O8-C9-C10-O11 -27°; C9-C10-C12-C13 151°; N3 on C4 equatorial; C10 on C9 equatorial; hydrogen bond N2-H···O14 2.29 Å | 6.8
4: C1-N2-N3-C4 -160°; N2-N3-C4-C5 73°; O8-C9-C10-O11 145°; C9-C10-C12-C13 115°; N3 on C4 equatorial; C10 on C9 equatorial | 14.2

O=C(Nc1cn[nH]n1)c1cn(/C=N/O)nn1:

1: O1-C2-N3-C4 0°; C2-N3-C4-C5 0°; O1-C2-C9-C10 0°; C10-N11-C12-N13 0°; C12-N13-O14-H22 -180° | 0.0
2: O1-C2-N3-C4 0°; C2-N3-C4-C5 1°; O1-C2-C9-C10 0°; C10-N11-C12-N13 180°; C12-N13-O14-H22 -180° | 17.8
3: O1-C2-N3-C4 0°; C2-N3-C4-C5 -179°; O1-C2-C9-C10 0°; C10-N11-C12-N13 -1°; C12-N13-O14-H22 179° | 24.2
4: O1-C2-N3-C4 0°; C2-N3-C4-C5 0°; O1-C2-C9-C10 178°; C10-N11-C12-N13 0°; C12-N13-O14-H22 -180° | 32.1

N[C@H](C(=O)NC[C@@H]1CO1)C(F)(F)F:

1: H14-N1-C2-C3 -166°; N1-C2-C3-O4 -167°; C2-C3-N5-C6 175°; C3-N5-C6-C7 -99°; N5-C6-C7-C8 27° | 0.0
2: H14-N1-C2-C3 74°; N1-C2-C3-O4 -159°; C2-C3-N5-C6 -178°; C3-N5-C6-C7 94°; N5-C6-C7-C8 141° | 0.5
3: H14-N1-C2-C3 161°; N1-C2-C3-O4 -28°; C2-C3-N5-C6 177°; C3-N5-C6-C7 124°; N5-C6-C7-C8 139° | 2.5
4: H14-N1-C2-C3 -139°; N1-C2-C3-O4 14°; C2-C3-N5-C6 -175°; C3-N5-C6-C7 86°; N5-C6-C7-C8 142°; hydrogen bond N1-H···O4 2.08 Å | 3.9
5: H14-N1-C2-C3 171°; N1-C2-C3-O4 157°; C2-C3-N5-C6 -175°; C3-N5-C6-C7 83°; N5-C6-C7-C8 -92° | 4.5

CCN(C)C[C@H]1CCO[C@H]1OC(=O)[C@H]1C[C@H](C)N[C@H]2CC[C@@H]21:

1: C1-C2-N3-C4 -174°; C2-N3-C5-C6 -175°; N3-C5-C6-C7 54°; O9-C10-O11-C12 -146°; C10-O11-C12-O13 -6° | 0.0
2: C1-C2-N3-C4 -69°; C2-N3-C5-C6 60°; N3-C5-C6-C7 59°; O9-C10-O11-C12 -97°; C10-O11-C12-O13 -3°; C12 on C14 equatorial; C17 on C16 axial; C20 on C19 equatorial; C21 on C22 equatorial | 1.7
3: C1-C2-N3-C4 64°; C2-N3-C5-C6 147°; N3-C5-C6-C7 72°; O9-C10-O11-C12 -143°; C10-O11-C12-O13 -3°; C12 on C14 equatorial; C17 on C16 axial; C20 on C19 equatorial; C21 on C22 equatorial | 4.6
4: C1-C2-N3-C4 163°; C2-N3-C5-C6 151°; N3-C5-C6-C7 75°; O9-C10-O11-C12 -88°; C10-O11-C12-O13 -1°; C12 on C14 equatorial; C17 on C16 axial; C20 on C19 equatorial; C21 on C22 equatorial | 5.5